# Enthalpies of isomers of C3H3NO, computed (isolated molecules, 298.15 K, ±0.011 eV)

isomer: enthalpy above the lowest of these (eV)
CC(=O)C#N: 0.000
N#CCC=O: 0.051
N#C/C=C\O: 0.100
C#CC(N)=O: 0.758
O=C[C@H]1C=N1: 1.737